Calculated enthalpies of homolysis of CC(=O)CCC#N (isolated molecules, 298.15 K, ±0.4 kcal/mol)

bond: radicals formed, enthalpy of homolysis (kcal/mol)
C-C: [CH2]CC(C)=O + [C]#N, 121.0
C-H: [CH2]C(=O)CCC#N + hydrogen atom ([H]), 96.4
C-H: CC(=O)[CH]CC#N + hydrogen atom ([H]), 94.1
C-H: CC(=O)C[CH]C#N + hydrogen atom ([H]), 93.4
C-C: methyl radical ([CH3]) + N#CCC[C]=O, 86.0
C-C: acetyl radical (C[C]=O) + [CH2]CC#N, 84.9
C-C: [CH2]C(C)=O + [CH2]C#N, 77.9